Acidities of C#CC(C)CCC(=O)O, computed (gas phase, 298.15 K, machine-learned potential, ±0.5 kcal/mol)

ion formed           atom  deprotonation enthalpy (kcal/mol)
C#CC(C)CCC(=O)[O-]   O     343.0
C#CC(C)C[CH-]C(=O)O  C     364.3
[C-]#CC(C)CCC(=O)O   C     375.4